Distorted molecules, computed positions (Å) and forces (eV/Å, ±0.009). Atoms in the order of the SMILES, hydrogens last

C[C@H]1O[C@H]1c1ccc(F)cc1

Energy above the relaxed shape: 0.660 eV

| atom | x (Å) | y (Å) | z (Å) | Fx (eV/Å) | Fy (eV/Å) | Fz (eV/Å) |
| --- | --- | --- | --- | --- | --- | --- |
| C1 | -1.502 | -1.625 | -1.368 | -0.093 | 0.054 | 0.006 |
| C2 | -0.823 | -0.565 | -2.174 | 0.935 | -2.214 | -0.351 |
| O3 | -1.105 | 0.745 | -1.938 | -8.180 | 3.832 | -1.908 |
| C4 | 0.064 | 0.453 | -1.587 | 6.446 | -1.441 | 1.908 |
| C5 | 0.377 | 0.522 | -0.136 | 0.455 | -0.153 | 0.226 |
| C6 | -0.583 | 0.902 | 0.798 | 0.045 | -0.026 | -0.119 |
| C7 | -0.269 | 0.964 | 2.151 | -0.023 | 0.021 | 0.034 |
| C8 | 1.014 | 0.641 | 2.548 | 0.018 | -0.007 | -0.011 |
| F9 | 1.326 | 0.699 | 3.853 | -0.005 | -0.002 | 0.012 |
| C10 | 1.995 | 0.266 | 1.646 | 0.014 | 0.011 | -0.011 |
| C11 | 1.667 | 0.216 | 0.298 | -0.019 | 0.002 | 0.106 |
| H12 | -2.504 | -1.805 | -1.756 | -0.036 | -0.023 | 0.026 |
| H13 | -0.939 | -2.556 | -1.432 | -0.012 | 0.026 | -0.010 |
| H14 | -1.580 | -1.337 | -0.323 | 0.001 | -0.011 | 0.027 |
| H15 | -0.646 | -0.808 | -3.217 | -0.043 | 0.067 | -0.011 |
| H16 | 0.832 | 0.867 | -2.235 | 0.521 | -0.138 | 0.060 |
| H17 | -1.576 | 1.156 | 0.455 | -0.023 | 0.004 | 0.020 |
| H18 | -0.998 | 1.262 | 2.890 | 0.003 | -0.004 | -0.001 |
| H19 | 2.987 | 0.029 | 2.000 | -0.001 | -0.001 | 0.008 |
| H20 | 2.422 | -0.067 | -0.424 | -0.005 | 0.001 | -0.011 |

O=C(/C=C/[SiH3])OCS

Energy above the relaxed shape: 0.881 eV

| atom | x (Å) | y (Å) | z (Å) | Fx (eV/Å) | Fy (eV/Å) | Fz (eV/Å) |
| --- | --- | --- | --- | --- | --- | --- |
| O1 | -0.747 | 0.287 | 1.468 | -1.487 | -2.272 | 4.595 |
| C2 | -0.329 | 0.501 | 0.417 | 0.874 | 2.844 | -3.486 |
| C3 | 0.482 | -0.299 | -0.473 | 2.189 | -2.352 | -1.008 |
| C4 | 0.934 | -1.544 | -0.090 | -2.506 | 1.377 | 2.836 |
| Si5 | 1.935 | -2.648 | -1.123 | 1.093 | -0.037 | 0.060 |
| O6 | -0.555 | 1.745 | -0.119 | 2.248 | -1.938 | -2.612 |
| C7 | -1.281 | 2.566 | 0.618 | -1.940 | 3.139 | 1.624 |
| S8 | -3.086 | 2.309 | 0.431 | 0.428 | -1.174 | 1.578 |
| H9 | 0.889 | 0.093 | -1.441 | -0.936 | -0.018 | 1.039 |
| H10 | 0.548 | -1.879 | 1.011 | 0.938 | 0.695 | -2.691 |
| H11 | 2.243 | -1.958 | -2.376 | -0.089 | 0.020 | -0.280 |
| H12 | 3.222 | -2.848 | -0.410 | -0.137 | -0.186 | -0.096 |
| H13 | 1.252 | -3.914 | -1.324 | -0.153 | -0.334 | -0.108 |
| H14 | -0.976 | 2.580 | 1.678 | -0.406 | -0.193 | -0.391 |
| H15 | -1.174 | 3.591 | 0.242 | 0.349 | -0.327 | -0.055 |
| H16 | -3.049 | 1.344 | 1.435 | -0.462 | 0.760 | -1.003 |

C#CCCC(=O)C[C@H](O)[C@H]1CO1

Energy above the relaxed shape: 8.654 eV

| atom | x (Å) | y (Å) | z (Å) | Fx (eV/Å) | Fy (eV/Å) | Fz (eV/Å) |
| --- | --- | --- | --- | --- | --- | --- |
| C1 | -0.222 | 1.608 | 5.242 | -1.656 | -0.207 | -5.096 |
| C2 | -0.620 | 1.542 | 4.102 | 2.469 | 0.491 | 8.403 |
| C3 | -0.887 | 1.472 | 2.858 | -6.184 | -2.282 | -12.536 |
| C4 | -0.171 | 0.296 | 1.926 | 2.842 | 18.453 | -6.080 |
| C5 | -0.486 | 0.455 | 0.375 | 1.345 | -3.168 | 1.318 |
| O6 | -1.333 | 1.140 | -0.128 | 0.455 | 0.319 | 0.320 |
| C7 | 0.416 | -0.709 | -0.466 | -15.240 | 1.325 | -1.868 |
| C8 | -0.026 | -0.552 | -1.936 | -1.740 | 5.420 | 1.918 |
| O9 | -1.618 | -0.497 | -2.272 | 5.762 | -6.896 | -3.137 |
| C10 | 0.732 | -1.475 | -2.632 | -2.654 | -5.495 | -0.579 |
| C11 | 1.486 | -1.289 | -3.770 | -4.678 | 6.293 | -9.806 |
| O12 | 2.148 | -1.315 | -2.733 | 4.689 | -0.526 | 8.215 |
| H13 | 0.049 | 1.627 | 6.163 | 1.503 | 0.164 | 5.175 |
| H14 | -2.075 | 1.027 | 2.595 | 2.561 | 1.377 | 1.297 |
| H15 | -1.005 | 2.462 | 2.229 | 0.809 | -1.815 | 1.293 |
| H16 | 1.018 | 0.852 | 1.884 | -2.823 | -2.223 | 0.186 |
| H17 | -0.145 | -0.503 | 2.274 | 0.357 | -12.834 | 5.384 |
| H18 | 1.281 | -0.689 | -0.192 | 10.016 | -0.011 | 2.435 |
| H19 | -0.203 | -1.591 | -0.196 | 0.981 | 0.002 | 0.675 |
| H20 | 0.280 | 0.478 | -2.130 | -0.098 | 0.029 | -0.761 |
| H21 | -1.810 | 0.181 | -1.774 | -1.868 | 5.795 | 4.150 |
| H22 | 0.202 | -2.487 | -2.428 | 1.952 | 0.879 | -0.399 |
| H23 | 1.604 | -1.929 | -4.537 | 0.556 | -2.863 | -2.152 |
| H24 | 1.296 | -0.195 | -4.362 | 0.641 | -2.225 | 1.647 |